Calculated tautomers (isolated molecules, 298.15 K, ±2 kJ/mol)

tautomer A,tautomer B,ΔH (A to B) (kJ/mol),ΔG (A to B) (kJ/mol),B at equilibrium (%)
COC(=O)C1CCCC1C#N,COC(O)=C1CCCC1C#N,104,103,<1
COC(=O)C1CCCC1C(=O)O,COC(=O)C1CCCC1=C(O)O,81,81,<1
COC(=O)C1CCCC1C(=O)O,COC(O)=C1CCCC1C(=O)O,93,92,<1
COC(=O)C1CCCC1C(=O)O,COC(O)=C1CCCC1=C(O)O,187,183,<1
COC(=O)C1CCCC1C(C)(C)C,COC(O)=C1CCCC1C(C)(C)C,117,118,<1